Conformers, calculated (isolated molecules, atoms numbered as in the SMILES, hydrogens last, machine-learned potential, ±0.004 eV)

**CNc1cccc(/C=N/[C@@H]2CNC[C@H]3CCCCC[C@H]32)c1**

| conformer | shape | ΔE (eV) |
| --- | --- | --- |
| 1 | C1-N2-C3-C4 -165°; C6-C7-C8-N9 -179°; C8-N9-C10-C11 2°; N9 on C10 axial; C15 on C14 equatorial; C19 on C20 axial | 0.000 |
| 2 | C1-N2-C3-C4 20°; C6-C7-C8-N9 -176°; C8-N9-C10-C11 4°; N9 on C10 axial; C15 on C14 equatorial; C19 on C20 axial | 0.014 |
| 3 | C1-N2-C3-C4 -164°; C6-C7-C8-N9 -4°; C8-N9-C10-C11 -3°; N9 on C10 axial; C15 on C14 equatorial; C19 on C20 axial | 0.031 |
| 4 | C1-N2-C3-C4 19°; C6-C7-C8-N9 -2°; C8-N9-C10-C11 -132°; N9 on C10 axial; C15 on C14 equatorial; C19 on C20 axial | 0.041 |
| 5 | C1-N2-C3-C4 165°; C6-C7-C8-N9 179°; C8-N9-C10-C11 -125° | 0.048 |

**CNc1cccc(/C=N\[C@@H]2CNC[C@@H]3CCCCC[C@@H]32)c1**

| conformer | shape | ΔE (eV) |
| --- | --- | --- |
| 1 | C1-N2-C3-C4 167°; C6-C7-C8-N9 145°; C8-N9-C10-C11 -135°; N9 on C10 equatorial; C15 on C14 equatorial; C19 on C20 axial | 0.000 |
| 2 | C1-N2-C3-C4 18°; C6-C7-C8-N9 -116°; C8-N9-C10-C11 -150°; N9 on C10 equatorial; C15 on C14 equatorial; C19 on C20 axial | 0.056 |
| 3 | C1-N2-C3-C4 -17°; C6-C7-C8-N9 59°; C8-N9-C10-C11 -161°; N9 on C10 equatorial; C15 on C14 equatorial; C19 on C20 axial | 0.066 |
| 4 | C1-N2-C3-C4 17°; C6-C7-C8-N9 -131°; C8-N9-C10-C11 -116° | 0.157 |
| 5 | C1-N2-C3-C4 -17°; C6-C7-C8-N9 47°; C8-N9-C10-C11 -112° | 0.158 |

**Cc1cccc(NC(=O)Cc2ccccc2)c1**

| conformer | shape | ΔE (eV) |
| --- | --- | --- |
| 1 | C5-C6-N7-C8 176°; C6-N7-C8-O9 2°; N7-C8-C10-C11 4°; C8-C10-C11-C12 86° | 0.000 |
| 2 | C5-C6-N7-C8 -179°; C6-N7-C8-O9 0°; N7-C8-C10-C11 9°; C8-C10-C11-C12 88° | 0.001 |
| 3 | C5-C6-N7-C8 3°; C6-N7-C8-O9 -1°; N7-C8-C10-C11 -7°; C8-C10-C11-C12 92° | 0.004 |
| 4 | C5-C6-N7-C8 -1°; C6-N7-C8-O9 -1°; N7-C8-C10-C11 -88°; C8-C10-C11-C12 121° | 0.074 |